**Reaction enthalpies from bond strengths (computed, isolated molecules, 298.15 K, bond dissociation enthalpies in kJ/mol, ±3 kJ/mol)**

CS(=O)(=O)c1cccc(C=CCC=O)c1 + N (ammonia) → CS(=O)(=O)c1cccc(C=CCC(N)=O)c1 + [H][H] (hydrogen): ΔH -34.3 kJ/mol
  broken: C-H in CS(=O)(=O)c1cccc(C=CCC=O)c1 373.0, N-H in N (ammonia) 448.6
  formed: C-N in CS(=O)(=O)c1cccc(C=CCC(N)=O)c1 420.5, H-H in [H][H] (hydrogen) 435.4